## Proton affinity by substituent (computed, gas phase, 298.15 K, machine-learned potential, ±0.6 kcal/mol)

substituent: molecule | product | proton affinity (kcal/mol)
nitro: O=C(OC[N+](=O)[O-])C(O)c1ccccc1 | O=C(OC[N+](=O)[O-])C([OH2+])c1ccccc1 | 190.8
cyano: N#CCOC(=O)C(O)c1ccccc1 | N#CCOC(=O)C([OH2+])c1ccccc1 | 191.8
trifluoromethyl: O=C(OCC(F)(F)F)C(O)c1ccccc1 | O=C(OCC(F)(F)F)C([OH2+])c1ccccc1 | 192.9
fluoro: O=C(OCF)C(O)c1ccccc1 | O=C(OCF)C([OH2+])c1ccccc1 | 193.4
chloro: O=C(OCCl)C(O)c1ccccc1 | O=C(OCCl)C([OH2+])c1ccccc1 | 194.1
bromo: O=C(OCBr)C(O)c1ccccc1 | O=C(OCBr)C([OH2+])c1ccccc1 | 194.2
hydroxy: O=C(OCO)C(O)c1ccccc1 | O=C(OCO)C([OH2+])c1ccccc1 | 195.7
mercapto: O=C(OCS)C(O)c1ccccc1 | O=C(OCS)C([OH2+])c1ccccc1 | 196.1
acetoxy: CC(=O)OCOC(=O)C(O)c1ccccc1 | CC(=O)OCOC(=O)C([OH2+])c1ccccc1 | 197.4
ethynyl: C#CCOC(=O)C(O)c1ccccc1 | C#CCOC(=O)C([OH2+])c1ccccc1 | 197.5
H: COC(=O)C(O)c1ccccc1 | COC(=O)C([OH2+])c1ccccc1 | 197.5
hydroxymethyl: O=C(OCCO)C(O)c1ccccc1 | O=C(OCCO)C([OH2+])c1ccccc1 | 198.1
formyl: O=CCOC(=O)C(O)c1ccccc1 | O=CCOC(=O)C([OH2+])c1ccccc1 | 198.4
methoxy: COCOC(=O)C(O)c1ccccc1 | COCOC(=O)C([OH2+])c1ccccc1 | 199.0
methylthio: CSCOC(=O)C(O)c1ccccc1 | CSCOC(=O)C([OH2+])c1ccccc1 | 199.0
vinyl: C=CCOC(=O)C(O)c1ccccc1 | C=CCOC(=O)C([OH2+])c1ccccc1 | 199.3
methyl: CCOC(=O)C(O)c1ccccc1 | CCOC(=O)C([OH2+])c1ccccc1 | 199.3
carboxy: O=C(O)COC(=O)C(O)c1ccccc1 | O=C(O)COC(=O)C([OH2+])c1ccccc1 | 199.7
acetyl: CC(=O)COC(=O)C(O)c1ccccc1 | CC(=O)COC(=O)C([OH2+])c1ccccc1 | 202.8
methoxycarbonyl: COC(=O)COC(=O)C(O)c1ccccc1 | COC(=O)COC(=O)C([OH2+])c1ccccc1 | 203.7